Calculated conformers (isolated molecules, atoms numbered as in the SMILES, hydrogens last, ±0.004 eV)

O=CCN[C@H]1CCCN[C@@]1(C(=O)Nc1cnnnc1)[N+](=O)[O-]:

conformer: shape, ΔE (eV)
- 1: O1-C2-C3-N4 -3°; C2-C3-N4-C5 163°; C3-N4-C5-C6 73°; N9-C10-C11-O12 22°; C10-C11-N13-C14 -176°; N4 on C5 equatorial; C11 on C10 equatorial; N20 on C10 axial; hydrogen bond N4-H···O22 2.12 Å; hydrogen bond N13-H···N4 1.83 Å, 0.000
- 2: O1-C2-C3-N4 3°; C2-C3-N4-C5 81°; C3-N4-C5-C6 69°; N9-C10-C11-O12 6°; C10-C11-N13-C14 178°; hydrogen bond N4-H···O22 2.11 Å; hydrogen bond N13-H···N4 2.06 Å, 0.270
- 3: O1-C2-C3-N4 -5°; C2-C3-N4-C5 147°; C3-N4-C5-C6 154°; N9-C10-C11-O12 -146°; C10-C11-N13-C14 178°; N4 on C5 axial; C11 on C10 axial; N20 on C10 equatorial; hydrogen bond N4-H···O1 2.16 Å; hydrogen bond N13-H···N9 2.15 Å, 0.272
- 4: O1-C2-C3-N4 -10°; C2-C3-N4-C5 153°; C3-N4-C5-C6 62°; N9-C10-C11-O12 -143°; C10-C11-N13-C14 179°; N4 on C5 axial; C11 on C10 axial; N20 on C10 equatorial, 0.275

O=CCOB(OCCO)c1ncc(CCl)nn1:

- 1: O1-C2-C3-O4 177°; C2-C3-O4-B5 172°; C3-O4-B5-O6 0°; O4-B5-O6-C7 -179°; B5-O6-C7-C8 -95°, 0.000
- 2: O1-C2-C3-O4 -174°; C2-C3-O4-B5 -86°; C3-O4-B5-O6 -177°; O4-B5-O6-C7 1°; B5-O6-C7-C8 -176°, 0.028
- 3: O1-C2-C3-O4 177°; C2-C3-O4-B5 -165°; C3-O4-B5-O6 175°; O4-B5-O6-C7 172°; B5-O6-C7-C8 -84°, 0.042
- 4: O1-C2-C3-O4 176°; C2-C3-O4-B5 178°; C3-O4-B5-O6 1°; O4-B5-O6-C7 -180°; B5-O6-C7-C8 -100°, 0.069
- 5: O1-C2-C3-O4 -178°; C2-C3-O4-B5 -89°; C3-O4-B5-O6 -177°; O4-B5-O6-C7 -177°; B5-O6-C7-C8 -102°, 0.133